Electron affinities of radicals, calculated (isolated molecules, 298.15 K, machine-learned potential, ±2 kJ/mol)

radical	anion	electron affinity (kJ/mol)
CC(C)C([O])C=CC1CO1	CC(C)C([O-])C=CC1CO1	220.2